Conformers (computed, isolated molecules, atoms numbered as in the SMILES, hydrogens last, machine-learned potential, ±0.4 kJ/mol):

**CCNc1ccccc1CO[C@]1(Cl)CCC[C@@H](NN)C1**

conformer: shape | relative energy (kJ/mol)
1: C1-C2-N3-C4 70°; C2-N3-C4-C5 14°; C8-C9-C10-O11 -119°; C9-C10-O11-C12 171°; C10-O11-C12-Cl13 -67°; O11 on C12 equatorial; Cl13 on C12 axial; N18 on C17 axial; hydrogen bond N3-H···O11 2.12 Å | 0.0
2: C1-C2-N3-C4 -180°; C2-N3-C4-C5 -102°; C8-C9-C10-O11 109°; C9-C10-O11-C12 -99°; C10-O11-C12-Cl13 -62°; O11 on C12 axial; Cl13 on C12 equatorial; N18 on C17 equatorial | 6.1
3: C1-C2-N3-C4 86°; C2-N3-C4-C5 -10°; C8-C9-C10-O11 -4°; C9-C10-O11-C12 167°; C10-O11-C12-Cl13 -68°; O11 on C12 equatorial; Cl13 on C12 axial; N18 on C17 axial | 11.1
4: C1-C2-N3-C4 175°; C2-N3-C4-C5 11°; C8-C9-C10-O11 -129°; C9-C10-O11-C12 91°; C10-O11-C12-Cl13 67°; hydrogen bond N3-H···O11 2.06 Å | 12.0
5: C1-C2-N3-C4 -84°; C2-N3-C4-C5 9°; C8-C9-C10-O11 -111°; C9-C10-O11-C12 -166°; C10-O11-C12-Cl13 69° | 12.9

**CC(C)/C=C/CCc1ccccc1**

1: C1-C2-C4-C5 -115°; C4-C5-C6-C7 -111°; C5-C6-C7-C8 61°; C6-C7-C8-C9 74° | 0.0
2: C1-C2-C4-C5 119°; C4-C5-C6-C7 109°; C5-C6-C7-C8 -67°; C6-C7-C8-C9 -84° | 0.0
3: C1-C2-C4-C5 4°; C4-C5-C6-C7 -109°; C5-C6-C7-C8 65°; C6-C7-C8-C9 -96° | 0.9
4: C1-C2-C4-C5 119°; C4-C5-C6-C7 -117°; C5-C6-C7-C8 -63°; C6-C7-C8-C9 -76° | 1.6
5: C1-C2-C4-C5 119°; C4-C5-C6-C7 -117°; C5-C6-C7-C8 -179°; C6-C7-C8-C9 88° | 1.8

**CC(C)/C=C\CCc1ccccc1**

1: C1-C2-C4-C5 121°; C4-C5-C6-C7 -106°; C5-C6-C7-C8 67°; C6-C7-C8-C9 74° | 0.0
2: C1-C2-C4-C5 119°; C4-C5-C6-C7 108°; C5-C6-C7-C8 -65°; C6-C7-C8-C9 -77° | 0.0
3: C1-C2-C4-C5 -125°; C4-C5-C6-C7 102°; C5-C6-C7-C8 178°; C6-C7-C8-C9 88° | 6.7
4: C1-C2-C4-C5 108°; C4-C5-C6-C7 119°; C5-C6-C7-C8 63°; C6-C7-C8-C9 77° | 7.7

**S[C@]12OC[C@H]1C[C@H]2CCCc1nnon1**

1: H16-S1-C2-O3 49°; C6-C7-C8-C9 167°; C7-C8-C9-C10 59°; C8-C9-C10-C11 56°; C9-C10-C11-N12 69° | 0.0
2: H16-S1-C2-O3 52°; C6-C7-C8-C9 171°; C7-C8-C9-C10 -179°; C8-C9-C10-C11 -63°; C9-C10-C11-N12 90° | 3.1
3: H16-S1-C2-O3 51°; C6-C7-C8-C9 170°; C7-C8-C9-C10 179°; C8-C9-C10-C11 178°; C9-C10-C11-N12 -70° | 3.2
4: H16-S1-C2-O3 50°; C6-C7-C8-C9 166°; C7-C8-C9-C10 62°; C8-C9-C10-C11 172°; C9-C10-C11-N12 -65° | 4.2
5: H16-S1-C2-O3 46°; C6-C7-C8-C9 -69°; C7-C8-C9-C10 176°; C8-C9-C10-C11 -64°; C9-C10-C11-N12 -58° | 4.5

**S[C@]12OC[C@H]1C[C@@H]2CCCc1nnon1**

1: H16-S1-C2-O3 50°; C6-C7-C8-C9 72°; C7-C8-C9-C10 -176°; C8-C9-C10-C11 64°; C9-C10-C11-N12 59° | 0.0
2: H16-S1-C2-O3 50°; C6-C7-C8-C9 73°; C7-C8-C9-C10 -178°; C8-C9-C10-C11 -177°; C9-C10-C11-N12 68° | 1.3
3: H16-S1-C2-O3 57°; C6-C7-C8-C9 180°; C7-C8-C9-C10 -58°; C8-C9-C10-C11 -55°; C9-C10-C11-N12 -64° | 1.7
4: H16-S1-C2-O3 58°; C6-C7-C8-C9 177°; C7-C8-C9-C10 174°; C8-C9-C10-C11 176°; C9-C10-C11-N12 -72° | 3.0
5: H16-S1-C2-O3 51°; C6-C7-C8-C9 66°; C7-C8-C9-C10 70°; C8-C9-C10-C11 -74°; C9-C10-C11-N12 -51° | 4.2

**COCc1cccc(/C=C/[S@](C)=O)c1**

1: C1-O2-C3-C4 70°; O2-C3-C4-C5 -135°; C7-C8-C9-C10 175°; C9-C10-S11-C12 118° | 0.0
2: C1-O2-C3-C4 -68°; O2-C3-C4-C5 -47°; C7-C8-C9-C10 -14°; C9-C10-S11-C12 117° | 0.8
3: C1-O2-C3-C4 69°; O2-C3-C4-C5 48°; C7-C8-C9-C10 -11°; C9-C10-S11-C12 118° | 0.8
4: C1-O2-C3-C4 -69°; O2-C3-C4-C5 132°; C7-C8-C9-C10 -13°; C9-C10-S11-C12 117° | 1.3
5: C1-O2-C3-C4 177°; O2-C3-C4-C5 150°; C7-C8-C9-C10 1°; C9-C10-S11-C12 118° | 2.9